Calculated reaction enthalpies from bond strengths (isolated molecules, 298.15 K, bond dissociation enthalpies in kJ/mol, ±2 kJ/mol):

Cc1ccc(CC(O)O)cc1 + ClCl (chlorine) -> Cl (hydrogen chloride) + Cc1ccc(CC(O)(O)Cl)cc1
Broken: H-C in Cc1ccc(CC(O)O)cc1 399.8, Cl-Cl in ClCl (chlorine) 242.0
Formed: H-Cl in Cl (hydrogen chloride) 431.1, C-Cl in Cc1ccc(CC(O)(O)Cl)cc1 354.8
ΔH = 641.8 - 785.9 = -144.1 kJ/mol

N#CCC(O)(O)CCO + N (ammonia) -> NCCO (ethanolamine) + N#CCC(O)O
Broken: C-C in N#CCC(O)(O)CCO 384.8, N-H in N (ammonia) 448.6
Formed: C-N in NCCO (ethanolamine) 368.7, C-H in N#CCC(O)O 401.2
ΔH = 833.4 - 769.9 = 63.5 kJ/mol